Reaction enthalpies from bond strengths, computed (gas phase, 298.15 K, bond dissociation enthalpies in kcal/mol, ±0.5 kcal/mol)

CC(=O)NC1CCCC1CO + ammonia (N) -> CC(=O)NC1CCCC1N + methanol (CO); broken C-C in CC(=O)NC1CCCC1CO 88.6, N-H in ammonia (N) 107.2; formed C-N in CC(=O)NC1CCCC1N 85.7, C-H in methanol (CO) 96.0; ΔH 195.8 - 181.7 = 14.1 kcal/mol